# Conformers, calculated (isolated molecules, atoms numbered as in the SMILES, hydrogens last, ±0.1 kcal/mol)

## C=CO[C@H](/C=C\N)C1CCC1

conformer: shape | ΔE (kcal/mol)
1: C1-C2-O3-C4 3°; C2-O3-C4-C5 -74°; O3-C4-C5-C6 -40°; C5-C6-N7-H18 22°; O3-C4-C8-C9 -65° | 0.00
2: C1-C2-O3-C4 6°; C2-O3-C4-C5 -76°; O3-C4-C5-C6 -30°; C5-C6-N7-H18 151°; O3-C4-C8-C9 53° | 0.48
3: C1-C2-O3-C4 4°; C2-O3-C4-C5 -76°; O3-C4-C5-C6 -27°; C5-C6-N7-H18 -154°; O3-C4-C8-C9 53° | 0.99
4: C1-C2-O3-C4 3°; C2-O3-C4-C5 -76°; O3-C4-C5-C6 135°; C5-C6-N7-H18 -150°; O3-C4-C8-C9 -167° | 1.12
5: C1-C2-O3-C4 1°; C2-O3-C4-C5 -74°; O3-C4-C5-C6 138°; C5-C6-N7-H18 162°; O3-C4-C8-C9 178° | 1.37

## C=CO[C@H](/C=C/N)[C@H]1CO1

1: C1-C2-O3-C4 8°; C2-O3-C4-C5 -82°; O3-C4-C5-C6 -6°; C5-C6-N7-H17 -18°; O3-C4-C8-C9 94° | 0.00
2: C1-C2-O3-C4 -7°; C2-O3-C4-C5 -155°; O3-C4-C5-C6 116°; C5-C6-N7-H17 18°; O3-C4-C8-C9 -5° | 0.18
3: C1-C2-O3-C4 177°; C2-O3-C4-C5 -171°; O3-C4-C5-C6 119°; C5-C6-N7-H17 149°; O3-C4-C8-C9 -153° | 0.38
4: C1-C2-O3-C4 172°; C2-O3-C4-C5 54°; O3-C4-C5-C6 -116°; C5-C6-N7-H17 -19°; O3-C4-C8-C9 -12° | 0.53
5: C1-C2-O3-C4 -8°; C2-O3-C4-C5 -159°; O3-C4-C5-C6 1°; C5-C6-N7-H17 20°; O3-C4-C8-C9 -166° | 0.58

## C=CO[C@H](/C=C/N)[C@@H]1CO1

1: C1-C2-O3-C4 2°; C2-O3-C4-C5 -81°; O3-C4-C5-C6 129°; C5-C6-N7-H17 149°; O3-C4-C8-C9 20° | 0.00
2: C1-C2-O3-C4 7°; C2-O3-C4-C5 -82°; O3-C4-C5-C6 -6°; C5-C6-N7-H17 -17°; O3-C4-C8-C9 -95° | 0.12
3: C1-C2-O3-C4 -171°; C2-O3-C4-C5 -64°; O3-C4-C5-C6 123°; C5-C6-N7-H17 -151°; O3-C4-C8-C9 -89° | 0.34
4: C1-C2-O3-C4 -1°; C2-O3-C4-C5 -158°; O3-C4-C5-C6 113°; C5-C6-N7-H17 -151°; O3-C4-C8-C9 160° | 0.42
5: C1-C2-O3-C4 1°; C2-O3-C4-C5 -79°; O3-C4-C5-C6 -135°; C5-C6-N7-H17 -151°; O3-C4-C8-C9 -91° | 0.49